Calculated bond dissociation enthalpies of C#CCCc1cccc(C#C)c1 (isolated molecules, 298.15 K, ±0.5 kcal/mol):

bond: radicals formed; bond dissociation enthalpy (kcal/mol)
- C-C: C#CCCc1c[c]ccc1 + [C]#C; 139.7
- C-H: [C]#CCCc1cccc(C#C)c1 + hydrogen atom ([H]); 133.3
- C-H: [C]#Cc1cccc(CCC#C)c1 + hydrogen atom ([H]); 130.6
- C-C: [C]#C + C#Cc1cccc(C[CH2])c1; 125.5
- C-H: C#CCCc1cc[c]c(C#C)c1 + hydrogen atom ([H]); 114.2
- C-H: C#CCCc1[c]c(C#C)ccc1 + hydrogen atom ([H]); 113.8
- C-H: C#CCCc1[c]ccc(C#C)c1 + hydrogen atom ([H]); 112.9
- C-H: C#CCCc1c[c]cc(C#C)c1 + hydrogen atom ([H]); 112.9
- C-C: C#CC[CH2] + C#Cc1c[c]ccc1; 103.9
- C-H: C#CC[CH]c1cccc(C#C)c1 + hydrogen atom ([H]); 89.7
- C-H: C#C[CH]Cc1cccc(C#C)c1 + hydrogen atom ([H]); 89.5
- C-C: C#C[CH2] + C#Cc1cccc([CH2])c1; 66.8